Distorted molecules, computed positions (Å) and forces (kJ/mol/Å, ±0.9). Atoms in the order of the SMILES, hydrogens last

CO/C(O)=C\C(=O)CC#N:

Energy above the relaxed shape: 43.1 kJ/mol

atom x y z Fx Fy Fz
C1 -2.070 0.582 -0.787 -60.5 -2.8 2.1
O2 -0.819 -0.129 -0.754 -432.9 -233.6 62.9
C3 0.197 0.517 -0.946 789.0 385.2 -92.7
O4 0.099 1.612 -1.793 -98.6 -80.6 31.3
C5 1.483 0.242 -0.432 -215.6 -41.7 -10.4
C6 1.743 -0.784 0.562 7.4 30.9 -30.8
O7 2.879 -1.098 0.861 14.7 -11.3 15.0
C8 0.586 -1.490 1.282 -1.1 -2.2 5.0
C9 -0.330 -0.562 1.939 1.2 -1.7 4.6
N10 -1.048 0.186 2.452 -1.7 0.0 -3.6
H11 -2.814 -0.148 -0.492 1.2 2.0 -0.1
H12 -2.049 1.398 -0.069 9.0 -5.0 -0.7
H13 -2.270 0.952 -1.787 7.4 -3.1 1.1
H14 0.912 2.124 -1.835 4.2 -39.0 31.3
H15 2.359 0.770 -0.780 -21.0 6.3 -14.0
H16 1.036 -2.146 2.024 -2.0 0.3 -1.5
H17 0.017 -2.086 0.571 -0.9 -3.8 0.5

Bond to hydrogen, length, relaxed length, force on H away from its neighbour:
C1–H11 1.083 1.083 -2.2
C1–H12 1.087 1.087 -4.0
C1–H13 1.085 1.085 -3.4
O4–H14 0.962 0.962 -18.6
C5–H15 1.080 1.080 -9.4
C8–H16 1.088 1.088 -2.0
C8–H17 1.088 1.088 2.2

OOC/C=C/F:

Energy above the relaxed shape: 181.7 kJ/mol

atom x y z Fx Fy Fz
O1 -1.127 -1.813 -0.192 -53.0 91.5 -1.0
O2 -0.479 -1.082 -1.307 -504.8 -293.9 -204.9
C3 0.495 -0.417 -0.845 459.4 528.4 277.6
C4 0.141 0.869 0.042 -257.5 -110.5 -1684.9
C5 0.253 0.869 1.192 131.0 120.4 1575.2
F6 -0.205 1.937 1.969 34.3 -60.6 -42.3
H7 -1.886 -1.209 0.033 101.7 -64.6 -42.6
H8 1.150 -0.980 -0.237 92.6 -96.1 63.8
H9 1.102 0.006 -1.669 -49.3 -56.5 -2.6
H10 -0.394 1.642 -0.558 55.8 -44.5 83.6
H11 0.724 0.160 1.862 -10.3 -13.6 -22.0

Bond to hydrogen, length, relaxed length, force on H away from its neighbour:
O1–H7 0.996 0.964 -126.3
C3–H8 1.056 1.091 145.4
C3–H9 1.107 1.089 -46.7
C4–H10 1.115 1.081 -102.6
C5–H11 1.083 1.081 -9.2